Calculated conformers of NS(=O)(=O)/C(CSc1nnsc1S)=N\OCO[C@H]1CNC[C@H]1C=O (gas phase, atoms numbered as in the SMILES, hydrogens last, ±0.4 kJ/mol):

conformer,shape,energy above the lowest (kJ/mol)
1,H25-N1-S2-O3 23°; N1-S2-C5-C6 -132°; S2-C5-C6-S7 -62°; C5-C6-S7-C8 -73°; C6-S7-C8-N9 -57°,0.0
2,H25-N1-S2-O3 -18°; N1-S2-C5-C6 5°; S2-C5-C6-S7 -86°; C5-C6-S7-C8 16°; C6-S7-C8-N9 94°; hydrogen bond N1-H···N9 2.14 Å,9.0
3,H25-N1-S2-O3 -179°; N1-S2-C5-C6 -118°; S2-C5-C6-S7 77°; C5-C6-S7-C8 51°; C6-S7-C8-N9 -94°,10.4
4,H25-N1-S2-O3 122°; N1-S2-C5-C6 -13°; S2-C5-C6-S7 -59°; C5-C6-S7-C8 -79°; C6-S7-C8-N9 -66°,11.3
5,H25-N1-S2-O3 -39°; N1-S2-C5-C6 146°; S2-C5-C6-S7 66°; C5-C6-S7-C8 -164°; C6-S7-C8-N9 -94°; hydrogen bond N1-H···N20 2.00 Å,14.0